**Vibrations of O=S(=O)(N[C@H]1COCN[C@]1(O)/C=N/O)[C@@H]1CCSC1, C9H17N3O5S2, computed (isolated molecules, harmonic)**

Frequencies (harmonic, cm-1): 6, 19, 43, 53, 80, 84, 108, 132, 156, 158, 180, 220, 233, 254, 262, 287, 327, 346, 354, 367, 388, 414, 418, 450, 464, 485, 495, 511, 535, 568, 581, 618, 646, 702, 734, 747, 760, 800, 837, 886, 905, 920, 922, 947, 970, 980, 992, 1002, 1036, 1046, 1075, 1084, 1111, 1121, 1127, 1146, 1152, 1176, 1184, 1221, 1237, 1240, 1250, 1259, 1274, 1287, 1293, 1305, 1330, 1333, 1352, 1363, 1378, 1384, 1407, 1425, 1440, 1457, 1490, 1498, 1500, 1502, 1510, 1514, 1699, 3007, 3033, 3056, 3065, 3069, 3080, 3086, 3123, 3134, 3142, 3143, 3147, 3148, 3540, 3586, 3806, 3836
Zero-point energy: 180.9 kcal/mol
Entropy at 298.15 K (vibrations below 60 cm^-1 counted as 60): 595.5 J/(mol K)
Rotational constants (GHz): 0.483, 0.218, 0.172